# Bonds broken and formed, computed (isolated molecules, 298.15 K, bond dissociation enthalpies in kJ/mol, machine-learned potential, ±2 kJ/mol)

N=CCC1CCC1 + hydrogen bromide (Br) → bromocyclobutane (BrC1CCC1) + CC=N: ΔH 13 kJ/mol
  broken: C-C in N=CCC1CCC1 335, Br-H in hydrogen bromide (Br) 365
  formed: C-Br in bromocyclobutane (BrC1CCC1) 306, C-H in CC=N 381

N=CCc1cccs1 + chlorine (ClCl) → N=C(Cl)Cc1cccs1 + hydrogen chloride (Cl): ΔH -149 kJ/mol
  broken: C-H in N=CCc1cccs1 406, Cl-Cl in chlorine (ClCl) 242
  formed: C-Cl in N=C(Cl)Cc1cccs1 366, H-Cl in hydrogen chloride (Cl) 431

N=CCc1ccncc1 + ammonia (N) → Nc1ccncc1 + CC=N: ΔH 10 kJ/mol
  broken: C-C in N=CCc1ccncc1 385, N-H in ammonia (N) 449
  formed: C-N in Nc1ccncc1 443, C-H in CC=N 381